Calculated isomers (isolated molecules, 298.15 K):

**C13H20F3N7O (±1 kcal/mol)**

isomer: relative enthalpy (kcal/mol)
CN1CN[C@]2(NC(=O)C[C@H](CC(F)(F)F)n3cnnn3)CCC[C@H]12: 0.0
CC[C@H]1[C@H]2C[C@H](/N=N/c3nnon3)C[C@@H](C)[C@@]2(N)CN1C(F)(F)F: 60.0

**C7H14O2S (±0.2 kcal/mol)**

C=CCC[C@H](O)[C@H](O)SC: 0.0
C=CCC[C@H](O)[C@@H](O)SC: 0.3

**C10H14 (±0.2 kcal/mol)**

C#C[C@H]1CC[C@@H]2CCC[C@@H]21: 0.0
C#C[C@H]1CC[C@H]2CCC[C@H]21: 0.4
C#C[C@H]1CC[C@H]2CCC[C@@H]21: 8.7
C#C[C@H]1CC[C@@H]2CCC[C@H]21: 8.9